**Enthalpies of homolysis of COP(=O)(OC)OC1CCCC(O)C1 (computed, isolated molecules, 298.15 K, ±0.6 kcal/mol)**

bond	radicals formed	enthalpy of homolysis (kcal/mol)
C-O	methyl radical, [CH3] + COP([O])(=O)OC1CCCC(O)C1	92.6
C-H	COP(=O)(OC)OC1CCC[C](O)C1 + hydrogen atom, [H]	93.1
C-O	COP([O])(=O)OC + OC1C[CH]CCC1	95.3
C-O	COP(=O)(OC)OC1C[CH]CCC1 + hydroxyl radical, [OH]	96.5
C-H	COP(=O)(OC)O[C]1CCCC(O)C1 + hydrogen atom, [H]	96.6
C-H	COP(=O)(OC)OC1[CH]C(O)CCC1 + hydrogen atom, [H]	99.8
C-H	COP(=O)(OC)OC1C[CH]CC(O)C1 + hydrogen atom, [H]	99.9
C-H	[CH2]OP(=O)(OC)OC1CCCC(O)C1 + hydrogen atom, [H]	100.3
C-H	COP(=O)(OC)OC1CC[CH]C(O)C1 + hydrogen atom, [H]	100.5
C-H	COP(=O)(OC)OC1[CH]CCC(O)C1 + hydrogen atom, [H]	100.6
O-H	COP(=O)(OC)OC1CCCC([O])C1 + hydrogen atom, [H]	107.4
O-P	CO[P](=O)OC + [O]C1CCCC(O)C1	114.5
O-P	methoxy radical, C[O] + CO[P](=O)OC1CCCC(O)C1	114.7